## Conformers (calculated, gas phase, atoms numbered as in the SMILES, hydrogens last, ±0.4 kJ/mol)

### CN(C)[C@H]1NC(=O)[C@@H]1C1CCC1

| conformer | shape | ΔE (kJ/mol) |
| --- | --- | --- |
| 1 | C1-N2-C4-N5 80°; C6-C8-C9-C10 -40° | 0.0 |
| 2 | C1-N2-C4-N5 -58°; C6-C8-C9-C10 64° | 0.8 |
| 3 | C1-N2-C4-N5 -58°; C6-C8-C9-C10 -177° | 2.6 |
| 4 | C1-N2-C4-N5 -173°; C6-C8-C9-C10 64° | 2.8 |
| 5 | C1-N2-C4-N5 -174°; C6-C8-C9-C10 177° | 5.1 |

### CN(C)[C@H]1NC(=O)[C@H]1Cl

| conformer | shape | ΔE (kJ/mol) |
| --- | --- | --- |
| 1 | C1-N2-C4-N5 -48° | 0.0 |
| 2 | C1-N2-C4-N5 58° | 1.5 |

### CN(C)[C@H]1NC(=O)[C@@H]1Cl

| conformer | shape | ΔE (kJ/mol) |
| --- | --- | --- |
| 1 | C1-N2-C4-N5 175° | 0.0 |
| 2 | C1-N2-C4-N5 64° | 3.1 |

### CN(C)[C@H]1NC(=O)[C@H]1OC(F)(F)F

| conformer | shape | ΔE (kJ/mol) |
| --- | --- | --- |
| 1 | C1-N2-C4-N5 -38°; C6-C8-O9-C10 -157°; C8-O9-C10-F11 67° | 0.0 |
| 2 | C1-N2-C4-N5 -52°; C6-C8-O9-C10 -143°; C8-O9-C10-F11 -177° | 2.0 |
| 3 | C1-N2-C4-N5 60°; C6-C8-O9-C10 -128°; C8-O9-C10-F11 180° | 6.9 |

### CN(C)[C@H]1NC(=O)[C@@H]1OC(F)(F)F

| conformer | shape | ΔE (kJ/mol) |
| --- | --- | --- |
| 1 | C1-N2-C4-N5 169°; C6-C8-O9-C10 174°; C8-O9-C10-F11 -58° | 0.0 |
| 2 | C1-N2-C4-N5 83°; C6-C8-O9-C10 175°; C8-O9-C10-F11 -59° | 1.8 |
| 3 | C1-N2-C4-N5 65°; C6-C8-O9-C10 178°; C8-O9-C10-F11 66° | 3.6 |
| 4 | C1-N2-C4-N5 -173°; C6-C8-O9-C10 107°; C8-O9-C10-F11 65° | 4.1 |
| 5 | C1-N2-C4-N5 173°; C6-C8-O9-C10 -68°; C8-O9-C10-F11 162° | 7.1 |

### CN(C)[C@H]1NC(=O)[C@H]1c1ccc(Cl)cc1

| conformer | shape | ΔE (kJ/mol) |
| --- | --- | --- |
| 1 | C1-N2-C4-N5 -40°; C6-C8-C9-C10 160° | 0.0 |
| 2 | C1-N2-C4-N5 61°; C6-C8-C9-C10 -137° | 1.5 |
| 3 | C1-N2-C4-N5 -56°; C6-C8-C9-C10 179° | 4.3 |